Calculated reaction enthalpies from bond strengths (isolated molecules, 298.15 K, bond dissociation enthalpies in kcal/mol, ±0.5 kcal/mol)

CC(CCl)c1ccccc1 + Br → CC(CCl)c1ccccc1Br + [H][H]
Broken: C-H in CC(CCl)c1ccccc1 111.9, Br-H in Br 87.2
Formed: C-Br in CC(CCl)c1ccccc1Br 81.2, H-H in [H][H] 104.1
ΔH = 199.1 - 185.3 = 13.8 kcal/mol

CC(C)C(=O)C=CC(O)CCl + BrBr → CC(C)C(=O)Br + OC(C=CBr)CCl
Broken: C-C in CC(C)C(=O)C=CC(O)CCl 96.6, Br-Br in BrBr 46.0
Formed: C-Br in CC(C)C(=O)Br 70.0, C-Br in OC(C=CBr)CCl 81.0
ΔH = 142.6 - 151.0 = -8.4 kcal/mol